Enthalpies of isomers, computed (gas phase, 298.15 K):

**C6H12OS (±0.8 kJ/mol)**

| isomer | ΔH relative to the lowest isomer listed (kJ/mol) |
| --- | --- |
| CCO[C@H]1C[C@H]1SC | 8.0 |
| CCO[C@H]1C[C@@H]1SC | 0.0 |

**C11H12O3 (±1 kJ/mol)**

| isomer | ΔH relative to the lowest isomer listed (kJ/mol) |
| --- | --- |
| O=C(O)C[C@H](c1ccccc1)[C@H]1CO1 | 0.8 |
| O=C(O)C[C@H](c1ccccc1)[C@@H]1CO1 | 0.0 |

**C5H9NO3 (±1.7 kJ/mol)**

| isomer | ΔH relative to the lowest isomer listed (kJ/mol) |
| --- | --- |
| CCC[C@H](C=O)[N+](=O)[O-] | 315.0 |
| C[C@H](CC=O)C[N+](=O)[O-] | 299.5 |
| CC[C@H](CC=O)[N+](=O)[O-] | 297.9 |
| O=CC[C@H](CCO)N=O | 290.8 |
| CC[C@H](N=O)OC(C)=O | 207.0 |
| NC(=O)C[C@H](C=O)CO | 4.2 |
| NC[C@H](CC=O)C(=O)O | 0.9 |
| NC(=O)[C@H](CO)CC=O | 0.0 |

**C10H13NO2 (±2 kJ/mol)**

| isomer | ΔH relative to the lowest isomer listed (kJ/mol) |
| --- | --- |
| C=C[C@H](O/C=C/CN)c1ccco1 | 266.0 |
| C=CO[C@H](/C=C/CN)c1ccco1 | 261.9 |
| CN(C)c1cccc(OCC=O)c1 | 144.0 |
| C=CCN(C)C(=O)Cc1ccco1 | 138.2 |
| O=C(CC1CC1)NCc1ccco1 | 134.0 |
| CN(C)COC(=O)c1ccccc1 | 28.9 |
| Nc1ccc(C(=O)CCCO)cc1 | 13.2 |
| CC(=O)OCNCc1ccccc1 | 0.0 |

**C13H23N (±1 kJ/mol)**

| isomer | ΔH relative to the lowest isomer listed (kJ/mol) |
| --- | --- |
| C1CC[C@H]2CC[C@@H]3CCCN[C@@]23CC1 | 45.0 |
| C1CC[C@H]2CC[C@H]3CCCN[C@]23CC1 | 14.1 |
| C1CC[C@H]2CC[C@@H]3CCCN[C@]23CC1 | 5.3 |
| C1CC[C@H]2CC[C@H]3CCCN[C@@]23CC1 | 0.0 |

**C13H26N6O3Si (±1.4 kJ/mol)**

| isomer | ΔH relative to the lowest isomer listed (kJ/mol) |
| --- | --- |
| CCC[Si@](C)(CN)c1cnc([C@](C)(O)O[C@H](NC)C(N)=O)nn1 | 7.1 |
| CCC[Si@](C)(CN)c1cnc([C@@](C)(O)O[C@H](NC)C(N)=O)nn1 | 4.2 |
| CCC[Si@](C)(CN)c1cnc([C@@](C)(O)O[C@@H](NC)C(N)=O)nn1 | 1.9 |
| CCC[Si@](C)(CN)c1cnc([C@](C)(O)O[C@@H](NC)C(N)=O)nn1 | 0.0 |